Calculated conformers (isolated molecules, atoms numbered as in the SMILES, hydrogens last, ±0.4 kJ/mol)

C1CC[C@H]2[C@H](C1)CCN[C@H]1CCCC[C@@H]21

conformer: shape | relative energy (kJ/mol)
- 1: C15 on C4 equatorial; C7 on C5 equatorial; N9 on C10 axial; C4 on C15 equatorial | 0.0
- 2: C15 on C4 equatorial; C7 on C5 equatorial; N9 on C10 equatorial; C4 on C15 axial | 13.8
- 3: differs in other angles | 17.2

C#CCCc1cccc(C(F)(F)F)c1

- 1: C2-C3-C4-C5 -64°; C3-C4-C5-C6 -85°; C8-C9-C10-F11 -151° | 0.0
- 2: C2-C3-C4-C5 -65°; C3-C4-C5-C6 94°; C8-C9-C10-F11 8° | 0.2
- 3: C2-C3-C4-C5 65°; C3-C4-C5-C6 -94°; C8-C9-C10-F11 -171° | 0.3
- 4: C2-C3-C4-C5 180°; C3-C4-C5-C6 -88°; C8-C9-C10-F11 29° | 0.5
- 5: C2-C3-C4-C5 179°; C3-C4-C5-C6 -88°; C8-C9-C10-F11 -29° | 0.5

CC(C)(C)N(OCC(=O)n1ccc2ccccc21)c1nnn[nH]1

- 1: C1-C2-N5-O6 53°; C2-N5-O6-C7 -111°; N5-O6-C7-C8 -113°; O6-C7-C8-O9 5°; C7-C8-N10-C11 -1°; hydrogen bond N23-H···O9 1.86 Å | 0.0
- 2: C1-C2-N5-O6 -170°; C2-N5-O6-C7 109°; N5-O6-C7-C8 107°; O6-C7-C8-O9 -2°; C7-C8-N10-C11 0°; hydrogen bond N23-H···O9 1.85 Å | 0.2
- 3: C1-C2-N5-O6 -170°; C2-N5-O6-C7 110°; N5-O6-C7-C8 113°; O6-C7-C8-O9 -7°; C7-C8-N10-C11 -176°; hydrogen bond N23-H···O9 1.86 Å | 4.8
- 4: C1-C2-N5-O6 169°; C2-N5-O6-C7 -110°; N5-O6-C7-C8 -110°; O6-C7-C8-O9 2°; C7-C8-N10-C11 180°; hydrogen bond N23-H···O9 1.87 Å | 4.9

O=C(O[C@H]1CCCCN1)N1CC[C@H]2CCCCC[C@@H]2C1

- 1: O1-C2-O3-C4 0°; C2-O3-C4-C5 -70°; O1-C2-N10-C11 -165°; O3 on C4 equatorial; hydrogen bond N9-H···O1 2.16 Å | 0.0
- 2: O1-C2-O3-C4 1°; C2-O3-C4-C5 81°; O1-C2-N10-C11 172°; O3 on C4 equatorial | 0.6
- 3: O1-C2-O3-C4 -1°; C2-O3-C4-C5 -69°; O1-C2-N10-C11 -5°; O3 on C4 equatorial; hydrogen bond N9-H···O1 2.15 Å | 1.3
- 4: O1-C2-O3-C4 2°; C2-O3-C4-C5 171°; O1-C2-N10-C11 0°; hydrogen bond N9-H···O1 2.28 Å | 2.6
- 5: O1-C2-O3-C4 -4°; C2-O3-C4-C5 174°; O1-C2-N10-C11 15° | 6.0